Bond dissociation enthalpies of CC(=O)CC(=S)OCC(F)F (calculated, isolated molecules, 298.15 K, machine-learned potential, ±0.5 kcal/mol)

bond	radicals formed	bond dissociation enthalpy (kcal/mol)
C-C	[CH3] + O=[C]CC(=S)OCC(F)F	85.0
C-C	C[C]=O + [CH2]C(=S)OCC(F)F	71.9
C-C	[CH2]C(C)=O + FC(F)CO[C]=S	84.1
C-O	CC(=O)C[C]=S + [O]CC(F)F	94.9
C-O	CC(=O)CC([O])=S + [CH2]C(F)F	64.2
C-C	[CH2]OC(=S)CC(C)=O + F[CH]F	92.7
C-F	CC(=O)CC(=S)OC[CH]F + [F]	119.6
C-H	[CH2]C(=O)CC(=S)OCC(F)F + [H]	96.6
C-H	CC(=O)[CH]C(=S)OCC(F)F + [H]	91.0
C-H	CC(=O)CC(=S)O[CH]C(F)F + [H]	100.0
C-H	CC(=O)CC(=S)OC[C](F)F + [H]	102.7